# Computed conformers (gas phase, atoms numbered as in the SMILES, hydrogens last, ±0.4 kJ/mol)

## N#Cc1ccc([C@H]2CC[C@H](C(N)=O)C2)cc1

| conformer | shape | relative energy (kJ/mol) |
| --- | --- | --- |
| 1 | C5-C6-C7-C8 -57°; C9-C10-C11-N12 135°; C10-C11-N12-H25 -3° | 0.00 |
| 2 | C5-C6-C7-C8 124°; C9-C10-C11-N12 94°; C10-C11-N12-H25 -177° | 0.28 |
| 3 | C5-C6-C7-C8 124°; C9-C10-C11-N12 158°; C10-C11-N12-H25 -5° | 1.98 |
| 4 | C5-C6-C7-C8 -109°; C9-C10-C11-N12 143°; C10-C11-N12-H25 178° | 3.18 |

## N#Cc1ccc([C@H]2CC[C@H]([C@H]3CO3)C2)cc1

| conformer | shape | relative energy (kJ/mol) |
| --- | --- | --- |
| 1 | C5-C6-C7-C8 111°; C9-C10-C11-C12 -141° | 0.00 |
| 2 | C5-C6-C7-C8 121°; C9-C10-C11-C12 95° | 0.33 |
| 3 | C5-C6-C7-C8 -66°; C9-C10-C11-C12 95° | 0.95 |
| 4 | C5-C6-C7-C8 -161°; C9-C10-C11-C12 97° | 3.32 |
| 5 | C5-C6-C7-C8 -125°; C9-C10-C11-C12 -154° | 3.52 |

## N#Cc1ccc([C@H]2CC[C@H]([C@@H]3CO3)C2)cc1

| conformer | shape | relative energy (kJ/mol) |
| --- | --- | --- |
| 1 | C5-C6-C7-C8 -57°; C9-C10-C11-C12 23° | 0.00 |
| 2 | C5-C6-C7-C8 114°; C9-C10-C11-C12 147° | 1.64 |
| 3 | C5-C6-C7-C8 -67°; C9-C10-C11-C12 20° | 1.68 |
| 4 | C5-C6-C7-C8 -59°; C9-C10-C11-C12 -93° | 2.30 |
| 5 | C5-C6-C7-C8 166°; C9-C10-C11-C12 27° | 2.62 |

## N#Cc1ccc([C@H]2CC[C@H](C=O)C2)cc1

| conformer | shape | relative energy (kJ/mol) |
| --- | --- | --- |
| 1 | C5-C6-C7-C8 -59°; C9-C10-C11-O12 -5° | 0.00 |
| 2 | C5-C6-C7-C8 -57°; C9-C10-C11-O12 -118° | 0.17 |
| 3 | C5-C6-C7-C8 -51°; C9-C10-C11-O12 -113° | 1.69 |
| 4 | C5-C6-C7-C8 -156°; C9-C10-C11-O12 -119° | 3.40 |

## N#Cc1ccc([C@H]2CC[C@@H](C=O)C2)cc1

| conformer | shape | relative energy (kJ/mol) |
| --- | --- | --- |
| 1 | C5-C6-C7-C8 -67°; C9-C10-C11-O12 109° | 0.00 |
| 2 | C5-C6-C7-C8 120°; C9-C10-C11-O12 2° | 5.84 |
| 3 | C5-C6-C7-C8 -116°; C9-C10-C11-O12 115° | 8.42 |
| 4 | C5-C6-C7-C8 -174°; C9-C10-C11-O12 -4° | 9.02 |
| 5 | C5-C6-C7-C8 0°; C9-C10-C11-O12 -127° | 10.54 |

## N#Cc1ccc([C@H]2CC[C@H](CN)C2)cc1

| conformer | shape | relative energy (kJ/mol) |
| --- | --- | --- |
| 1 | C5-C6-C7-C8 -67°; C9-C10-C11-N12 64°; C10-C11-N12-H26 -68° | 0.00 |
| 2 | C5-C6-C7-C8 -60°; C9-C10-C11-N12 -63°; C10-C11-N12-H26 -77° | 0.22 |
| 3 | C5-C6-C7-C8 109°; C9-C10-C11-N12 178°; C10-C11-N12-H26 -175° | 0.29 |
| 4 | C5-C6-C7-C8 -68°; C9-C10-C11-N12 179°; C10-C11-N12-H26 58° | 1.56 |
| 5 | C5-C6-C7-C8 128°; C9-C10-C11-N12 64°; C10-C11-N12-H26 67° | 2.37 |